Distorted molecules: computed positions (Å), relaxed positions (Å), forces (eV/Å, ±0.009) and work on the way back, half of force times distance (eV); atoms in the order of the SMILES, hydrogens last

# COC(CCl)(CNC(C)=O)OC

C1: at (-2.049, -0.613, -1.799); relaxed (-2.063, -0.636, -1.799); force (-0.113, -1.265, -0.511); work (0.015)
O2: at (-0.852, -0.771, -1.061); relaxed (-0.866, -0.788, -1.047); force (-0.217, 0.144, 0.992); work (0.007)
C3: at (-0.997, -0.558, 0.372); relaxed (-0.988, -0.579, 0.350); force (0.599, -0.585, -0.974); work (0.020)
C4: at (-1.979, -1.604, 0.933); relaxed (-1.970, -1.596, 0.922); force (-0.160, 0.836, 0.317); work (0.001)
Cl5: at (-1.966, -1.650, 2.746); relaxed (-1.939, -1.640, 2.700); force (0.061, -0.031, -0.784); work (0.019)
C6: at (0.421, -0.810, 0.900); relaxed (0.424, -0.812, 0.906); force (0.394, -0.196, 0.559); work (0.002)
N7: at (1.502, -0.313, 0.026); relaxed (1.461, -0.307, 0.041); force (-2.378, -0.631, 4.043); work (0.077)
C8: at (2.352, 0.595, 0.434); relaxed (2.381, 0.603, 0.445); force (2.682, 2.006, 1.426); work (0.055)
C9: at (3.391, 1.027, -0.598); relaxed (3.380, 1.020, -0.607); force (-1.399, 0.151, -0.340); work (0.009)
O10: at (2.426, 1.063, 1.584); relaxed (2.410, 1.062, 1.575); force (-0.607, -0.639, -1.187); work (0.011)
O11: at (-1.528, 0.681, 0.627); relaxed (-1.540, 0.666, 0.639); force (-1.577, -1.106, 0.702); work (0.022)
C12: at (-0.750, 1.781, 0.385); relaxed (-0.727, 1.800, 0.363); force (1.444, 1.337, -0.385); work (0.034)
H13: at (-2.710, -1.512, -1.672); relaxed (-2.717, -1.503, -1.688); force (0.451, 0.778, -0.204); work (0.004)
H14: at (-2.596, 0.277, -1.537); relaxed (-2.599, 0.264, -1.501); force (-0.109, 0.351, 0.191); work (0.001)
H15: at (-1.716, -0.557, -2.839); relaxed (-1.762, -0.554, -2.839); force (-0.304, -0.013, 0.164); work (0.007)
H16: at (-1.757, -2.589, 0.550); relaxed (-1.716, -2.589, 0.565); force (0.191, -0.163, 0.082); work (0.005)
H17: at (-2.987, -1.314, 0.642); relaxed (-2.982, -1.335, 0.632); force (0.044, -0.057, 0.117); work (0.000)
H18: at (0.521, -0.343, 1.900); relaxed (0.527, -0.330, 1.873); force (0.134, -0.303, -0.710); work (0.008)
H19: at (0.500, -1.912, 1.024); relaxed (0.552, -1.886, 1.048); force (0.214, 0.683, -0.092); work (0.013)
H20: at (1.442, -0.565, -0.875); relaxed (1.429, -0.578, -0.924); force (-0.091, -0.899, -3.686); work (0.097)
H21: at (4.360, 0.757, -0.264); relaxed (4.376, 0.756, -0.259); force (0.824, -0.209, 0.414); work (0.008)
H22: at (3.206, 0.559, -1.562); relaxed (3.203, 0.554, -1.574); force (0.065, 0.034, -0.130); work (0.001)
H23: at (3.340, 2.110, -0.712); relaxed (3.341, 2.102, -0.712); force (0.044, -0.099, 0.052); work (0.000)
H24: at (-1.344, 2.680, 0.506); relaxed (-1.367, 2.663, 0.511); force (-0.311, -0.077, 0.199); work (0.005)
H25: at (-0.401, 1.790, -0.650); relaxed (-0.370, 1.785, -0.667); force (0.238, -0.035, 0.003); work (0.004)
H26: at (0.101, 1.844, 1.078); relaxed (0.121, 1.857, 1.047); force (-0.119, -0.012, -0.254); work (0.003)

Sum of the work: 0.425 eV. Energy above the relaxed shape: 0.420 eV

# O=N[C@@H](CC(=O)O)OC(F)(F)F

O1: at (-1.537, -1.149, -2.304); relaxed (-1.484, -1.158, -2.222); force (-1.645, 2.167, 5.962); work (0.191)
N2: at (-1.829, -0.667, -1.053); relaxed (-1.801, -0.723, -1.152); force (1.912, -2.384, -6.797); work (0.430)
C3: at (-0.606, -0.033, -0.426); relaxed (-0.674, -0.078, -0.389); force (-3.271, -2.051, -0.190); work (0.154)
C4: at (-0.547, -0.899, 0.813); relaxed (-0.529, -0.853, 0.898); force (1.900, 1.103, 1.560); work (0.109)
C5: at (0.325, -0.078, 1.866); relaxed (0.259, -0.071, 1.916); force (-3.115, -1.606, -2.951); work (0.023)
O6: at (0.309, 1.103, 1.804); relaxed (0.358, 1.125, 1.938); force (0.871, 1.739, 0.559); work (0.078)
O7: at (0.768, -0.845, 2.798); relaxed (0.819, -0.882, 2.828); force (-0.299, -3.052, -0.914); work (0.035)
O8: at (0.543, -0.178, -1.160); relaxed (0.554, -0.122, -1.075); force (0.920, 2.111, -0.309); work (0.051)
C9: at (0.877, 1.047, -1.860); relaxed (0.860, 0.967, -1.815); force (-0.090, -4.957, 0.496); work (0.210)
F10: at (-0.150, 1.293, -2.615); relaxed (-0.141, 1.335, -2.613); force (-0.318, 1.509, -0.777); work (0.029)
F11: at (1.937, 0.734, -2.599); relaxed (1.911, 0.674, -2.551); force (-0.440, 0.733, 0.368); work (-0.007)
F12: at (1.132, 1.955, -0.996); relaxed (1.153, 2.017, -1.051); force (0.311, 1.606, 0.187); work (0.048)
H13: at (-1.125, 0.920, -0.291); relaxed (-0.995, 0.946, -0.194); force (1.316, 0.644, 0.372); work (0.112)
H14: at (-1.480, -1.136, 1.334); relaxed (-1.518, -1.048, 1.316); force (-0.058, 0.480, -0.470); work (0.026)
H15: at (-0.124, -1.852, 0.522); relaxed (-0.053, -1.813, 0.706); force (0.365, -0.131, 0.101); work (0.020)
H16: at (1.138, -0.354, 3.461); relaxed (1.279, -0.313, 3.459); force (1.642, 2.085, 2.802); work (0.156)

Sum of the work: 1.665 eV. Energy above the relaxed shape: 1.836 eV